## Calculated electron affinities of radicals (isolated molecules, 298.15 K, machine-learned potential, ±2 kJ/mol)

radical: anion; electron affinity (kJ/mol)
[CH2]C(=O)c1nccc(C(C)(C)C)n1: [CH2-]C(=O)c1nccc(C(C)(C)C)n1; 191.9
[CH2]C(=O)c1nccc(C(F)(F)F)n1: [CH2-]C(=O)c1nccc(C(F)(F)F)n1; 220.8